## Bonds broken and formed, computed (gas phase, 298.15 K, bond dissociation enthalpies in kcal/mol, ±0.5 kcal/mol)

CCCc1ccncc1 + Br (hydrogen bromide) -> CCCBr + c1ccncc1 (pyridine); broken C-C in CCCc1ccncc1 102.8, Br-H in Br (hydrogen bromide) 87.2; formed C-Br in CCCBr 71.4, C-H in c1ccncc1 (pyridine) 111.9; ΔH 190.0 - 183.3 = 6.7 kcal/mol

O=C(C=CCF)CF + CCl (chloromethane) -> CC(=O)CF + FCC=CCl; broken C-C in O=C(C=CCF)CF 98.0, C-Cl in CCl (chloromethane) 83.6; formed C-C in CC(=O)CF 86.4, C-Cl in FCC=CCl 94.8; ΔH 181.6 - 181.2 = 0.4 kcal/mol

O=C(S)C=CCO + [H][H] (hydrogen) -> S (hydrogen sulfide) + O=CC=CCO; broken S-C in O=C(S)C=CCO 74.1, H-H in [H][H] (hydrogen) 104.1; formed S-H in S (hydrogen sulfide) 90.9, C-H in O=CC=CCO 90.4; ΔH 178.2 - 181.3 = -3.1 kcal/mol